Bonds broken and formed, computed (gas phase, 298.15 K, bond dissociation enthalpies in kcal/mol, ±0.6 kcal/mol)

C=COC(=O)Cc1ccc(C#N)cc1 + hydrogen fluoride, F → C=COC(=O)CF + benzonitrile, N#Cc1ccccc1; broken C-C in C=COC(=O)Cc1ccc(C#N)cc1 98.2, F-H in hydrogen fluoride, F 136.3; formed C-F in C=COC(=O)CF 103.7, C-H in benzonitrile, N#Cc1ccccc1 113.2; ΔH 234.5 - 216.9 = 17.6 kcal/mol

NCc1cccc(C2CC2)n1 + hydrogen chloride, Cl → NCc1cccc(C2CC2Cl)n1 + hydrogen, [H][H]; broken C-H in NCc1cccc(C2CC2)n1 108.9, Cl-H in hydrogen chloride, Cl 103.0; formed C-Cl in NCc1cccc(C2CC2Cl)n1 92.0, H-H in hydrogen, [H][H] 104.1; ΔH 211.9 - 196.1 = 15.8 kcal/mol